Electron affinities of radicals, computed (isolated molecules, 298.15 K, ±1.8 kJ/mol):

radical,anion,electron affinity (kJ/mol)
O=C(O)[CH]C=CS,O=C(O)[CH-]C=CS,193
CCC1CC([O])CO1,CCC1CC([O-])CO1,207
C#CC[S],C#CC[S-],219
[S]C=Cc1cccs1,[S-]C=Cc1cccs1,226
O=C(O)CC=C[S],O=C(O)CC=C[S-],290
[C]#CCC=[N+](C)[O-],[C-]#CCC=[N+](C)[O-],303
[C]#CCS,[C-]#CCS,308
CP(C)COP([O])(=O)O,CP(C)COP(=O)([O-])O,430